# Geometry, computed (gas phase, Å, at the energy minimum)

18
C9H6N2O
C -2.559 0.225 -0.292
N 2.222 -0.322 -0.231
H 3.154 0.053 1.576
H 2.345 -0.967 -2.557
C 1.039 0.344 1.741
C -1.428 0.605 1.652
H 1.058 0.619 2.786
C 1.286 -0.776 -2.324
H -1.445 0.883 2.700
H -3.524 0.210 -0.778
O 0.412 -0.896 -3.151
C -1.426 -0.092 -0.996
N -2.577 0.573 1.024
C 2.196 0.032 1.076
H -1.477 -0.361 -2.038
C 1.088 -0.367 -0.903
C -0.184 0.300 1.040
C -0.180 -0.062 -0.324
SMILES: O=Cc1nccc2cnccc12

34
C11H20N2O
C -1.762 1.841 -1.457
H 1.114 2.929 1.128
H -0.116 -0.195 3.583
C -0.220 -1.923 -0.066
C 0.361 0.946 -0.394
H 1.339 2.882 2.869
H 1.553 -0.440 -1.527
C 0.680 0.508 3.359
C -0.942 1.704 -0.415
H 2.421 1.947 1.820
O 0.977 -2.739 -2.681
H -2.075 -2.138 -3.202
H 1.160 1.683 -0.511
H -1.027 -3.196 -4.087
H -1.449 -0.902 -1.498
C 1.382 2.284 1.961
H -0.927 -2.747 0.049
C 0.531 -0.054 -1.537
H 0.691 1.256 4.149
H 0.783 -2.356 -0.044
H 0.398 0.448 -2.497
H 1.607 -0.170 0.944
N -1.163 -2.519 -3.359
H -0.221 -1.469 2.018
H -1.411 -0.549 1.109
N 0.450 1.172 2.085
H 1.641 -0.030 3.384
H -1.200 2.191 0.519
C 0.578 0.240 0.960
C -0.415 -1.248 -1.421
H -1.568 1.377 -2.415
C -0.121 -2.235 -2.532
H -2.659 2.438 -1.377
C -0.388 -0.936 1.084
SMILES: C=C[C@@H]1C[C@@H](C(N)=O)CC[C@@H]1N(C)C